**Calculated tautomeric equilibria (gas phase, 298.15 K, ±0.018 to 0.04 eV)**

tautomer A: tautomer B, ΔH (A to B) (eV), ΔG (A to B) (eV), B at equilibrium (%)
CC(O)=C1NCC2NCNCC2S1: CC(=O)C1NCC2NCNCC2S1, -0.389, -0.410, >99
C=C(O)C1NCC2NCNCC2S1: CC(=O)C1NCC2NCNCC2S1, -0.582, -0.623, >99
CC(O)=C1NCCC2CCCCCC12: CC(=O)C1NCCC2CCCCCC21, -0.500, -0.473, >99
C=C(O)C1NCCC2CCCCCC21: CC(=O)C1NCCC2CCCCCC21, -0.425, -0.425, >99
C=C(O)C1OC1C(O)=Nc1ccccc1: CC(=O)C1OC1C(=O)Nc1ccccc1, -0.988, -1.034, >99
C=C(O)C1OC1C(=O)Nc1ccccc1: CC(=O)C1OC1C(=O)Nc1ccccc1, -0.520, -0.557, >99
CC(=O)C1OC1=C(O)Nc1ccccc1: CC(=O)C1OC1C(=O)Nc1ccccc1, -1.648, -1.625, >99
CC(O)=C1OC1C(=O)Nc1ccccc1: CC(=O)C1OC1C(=O)Nc1ccccc1, -0.898, -0.900, >99
C=C(O)C1OC1N(C)CN: CC(=O)C1OC1N(C)CN, -0.475, -0.513, >99
CC(O)=C1OC1N(C)CN: CC(=O)C1OC1N(C)CN, -0.771, -0.800, >99
C=C(O)C1OCCCC1=C(O)NC1CCc2n[nH]cc21: CC(=O)C1OCCCC1C(=O)NC1CCc2n[nH]cc21, -1.691, -1.725, >99
CC(=O)C1OCCCC1C(=O)NC1CCc2[nH]ncc21: CC(=O)C1OCCCC1C(=O)NC1CCc2n[nH]cc21, -0.166, -0.158, >99
CC(=O)C1OCCCC1C(O)=NC1CCc2n[nH]cc21: CC(=O)C1OCCCC1C(=O)NC1CCc2n[nH]cc21, -0.673, -0.679, >99
C=C(O)C1OCCCC1C(O)=NC1CCc2n[nH]cc21: CC(=O)C1OCCCC1C(=O)NC1CCc2n[nH]cc21, -1.171, -1.226, >99
C=C(O)C1SCC1OC(F)(F)F: CC(=O)C1SCC1OC(F)(F)F, -0.445, -0.479, >99
CC(O)=C1SCC1OC(F)(F)F: CC(=O)C1SCC1OC(F)(F)F, -0.417, -0.424, >99
CC(=O)C1SCCC1=C(O)O: CC(=O)C1SCCC1C(=O)O, -0.872, -0.903, >99
CC(O)=C1SCCC1C(=O)O: CC(=O)C1SCCC1C(=O)O, -0.324, -0.355, >99
C=C(O)C1SCCC1=C(O)O: CC(=O)C1SCCC1C(=O)O, -1.480, -1.520, >99
C=C(O)C1SCCC1C(=O)O: CC(=O)C1SCCC1C(=O)O, -0.492, -0.522, >99
CC(O)=C1SCCC2SC12: CC(=O)C1SCCC2SC21, -0.145, -0.154, >99
C=C(O)C1SCCC2SC21: CC(=O)C1SCCC2SC21, -0.534, -0.560, >99
C=C(O)C1SCCCS1: CC(=O)C1SCCCS1, -0.549, -0.544, >99
CC(O)=C1SCCCS1: CC(=O)C1SCCCS1, -0.181, -0.190, >99
CC(O)=C1SCCc2nccnc2S1: CC(=O)C1SCCc2nccnc2S1, -0.089, -0.103, 98
C=C(O)C1SCCc2nccnc2S1: CC(=O)C1SCCc2nccnc2S1, -0.514, -0.537, >99